# Calculated electron affinities of radicals (gas phase, 298.15 K, machine-learned potential, ±0.6 kcal/mol)

radical: anion, electron affinity (kcal/mol)
C[N]c1cccc(Cc2ccccc2)c1: C[N-]c1cccc(Cc2ccccc2)c1, 39.8
CC(C)[CH]C(=O)C(=O)CCc1ccccc1: CC(C)[CH-]C(=O)C(=O)CCc1ccccc1, 54.8
CC(C)CC(=O)C(=O)[CH]Cc1ccccc1: CC(C)CC(=O)C(=O)[CH-]Cc1ccccc1, 56.7